**Calculated conformers of Cc1ccn(/C(=N/c2cncc3c2CC3)C(F)F)n1 (gas phase, atoms numbered as in the SMILES, hydrogens last, ±0.4 kJ/mol)**

conformer,shape,ΔE (kJ/mol)
1,C4-N5-C6-N7 5°; C6-N7-C8-C9 -118°; N5-C6-C16-F17 88°,0.00
2,C4-N5-C6-N7 -5°; C6-N7-C8-C9 -69°; N5-C6-C16-F17 143°,1.33
3,C4-N5-C6-N7 -1°; C6-N7-C8-C9 -124°; N5-C6-C16-F17 -55°,6.67
4,C4-N5-C6-N7 0°; C6-N7-C8-C9 -64°; N5-C6-C16-F17 57°,7.79